Conformers (calculated, isolated molecules, atoms numbered as in the SMILES, hydrogens last, machine-learned potential, ±0.1 kcal/mol)

**CC(C)[C@H]1NCCCS1**

conformer,shape,relative energy (kcal/mol)
1,C1-C2-C4-N5 -55°; C2 on C4 equatorial,0.00
2,C1-C2-C4-N5 171°; C2 on C4 equatorial,0.26
3,C1-C2-C4-N5 46°; C2 on C4 axial,1.92
4,C1-C2-C4-N5 -51°,4.17
5,C1-C2-C4-N5 46°; C2 on C4 axial,4.48

**CC(C)[C@H]1NCCN1Cc1ccc(C(=O)O[C@@H]2CCOC2)[nH]1**

conformer,shape,relative energy (kcal/mol)
1,C1-C2-C4-N5 180°; C7-N8-C9-C10 73°; N8-C9-C10-C11 -147°; C12-C13-C14-O15 178°; C13-C14-O16-C17 180°,0.00
2,C1-C2-C4-N5 65°; C7-N8-C9-C10 69°; N8-C9-C10-C11 -143°; C12-C13-C14-O15 180°; C13-C14-O16-C17 179°,0.57
3,C1-C2-C4-N5 55°; C7-N8-C9-C10 47°; N8-C9-C10-C11 -141°; C12-C13-C14-O15 175°; C13-C14-O16-C17 178°; hydrogen bond N22-H···N5 1.91 Å,0.64
4,C1-C2-C4-N5 61°; C7-N8-C9-C10 170°; N8-C9-C10-C11 130°; C12-C13-C14-O15 -179°; C13-C14-O16-C17 179°,1.01
5,C1-C2-C4-N5 -55°; C7-N8-C9-C10 70°; N8-C9-C10-C11 -142°; C12-C13-C14-O15 179°; C13-C14-O16-C17 180°,2.23